Relaxed molecules: calculated positions (Å); atoms in the order of the SMILES, hydrogens last

C1: at (1.693, 0.341, 2.491)
S2: at (1.024, -0.479, 1.042)
O3: at (0.073, -1.505, 1.539)
C4: at (0.023, 0.938, 0.555)
N5: at (0.477, 1.844, -0.500)
C6: at (-0.687, 0.991, -0.742)
S7: at (-0.526, -0.269, -1.984)
C8: at (-1.471, -1.617, -1.365)
O9: at (-1.160, 0.235, -3.163)
O10: at (0.863, -0.637, -2.006)
H11: at (2.242, 1.227, 2.178)
H12: at (2.364, -0.367, 2.972)
H13: at (0.873, 0.596, 3.161)
H14: at (-0.465, 1.414, 1.399)
H15: at (1.273, 1.418, -0.978)
H16: at (-1.640, 1.502, -0.798)
H17: at (-1.395, -2.396, -2.121)
H18: at (-1.058, -1.941, -0.412)
H19: at (-2.504, -1.292, -1.269)

SMILES: C[S@@](=O)[C@H]1N[C@H]1S(C)(=O)=O

---

C1: at (1.148, -0.836, -2.075)
C2: at (-0.097, -1.268, -1.894)
C3: at (-0.740, -1.390, -0.550)
O4: at (-1.905, -0.588, -0.439)
C5: at (-1.619, 0.806, -0.304)
C6: at (-1.056, 1.117, 1.047)
C7: at (0.167, 1.594, 1.304)
C8: at (1.216, 1.936, 0.330)
C9: at (2.651, 1.642, 0.707)
C10: at (2.168, 3.058, 0.668)
C11: at (-1.159, -2.828, -0.245)
C12: at (-2.198, -3.016, 0.823)
O13: at (-0.645, -3.754, -0.829)
H14: at (1.770, -0.557, -1.235)
H15: at (1.582, -0.767, -3.062)
H16: at (-0.712, -1.555, -2.740)
H17: at (-0.016, -1.108, 0.229)
H18: at (-2.581, 1.298, -0.438)
H19: at (-0.956, 1.129, -1.107)
H20: at (-1.713, 0.904, 1.882)
H21: at (0.440, 1.759, 2.343)
H22: at (0.973, 1.820, -0.715)
H23: at (3.314, 1.308, -0.076)
H24: at (2.822, 1.194, 1.675)
H25: at (2.503, 3.687, -0.144)
H26: at (2.015, 3.567, 1.607)
H27: at (-1.951, -2.422, 1.703)
H28: at (-2.264, -4.070, 1.075)
H29: at (-3.158, -2.654, 0.460)

SMILES: C=C[C@@H](OC/C=C\C1CC1)C(C)=O